Molecules relaxed and distorted, calculated positions (pm). Atoms in the order of the SMILES, hydrogens last

## O=C[C@H](/C=C\C(=O)O)c1ccco1

1556 zJ higher:
{"atoms": ["O", "C", "C", "C", "C", "C", "O", "O", "C", "C", "C", "C", "O", "H", "H", "H", "H", "H", "H", "H", "H"],
 "positions": [[219.0, -11.6, -240.3], [144.1, -61.0, -196.7], [40.0, -17.1, -100.0], [80.9, 146.8, -60.7], [-28.3, 229.6, -30.1], [-175.9, 213.8, -26.6], [-221.4, 83.3, -50.3], [-227.5, 325.9, -3.7], [23.9, -99.1, 22.6], [-59.5, -154.4, 88.2], [-14.8, -223.0, 195.6], [128.6, -200.5, 196.0], [145.3, -130.5, 65.5], [111.3, -172.2, -239.9], [-62.7, -19.0, -137.5], [167.2, 152.9, -70.2], [21.1, 319.1, -10.3], [-323.9, 298.1, 11.7], [-170.8, -142.0, 68.6], [-70.1, -298.3, 270.8], [202.8, -217.5, 252.0]]}

Relaxed:
{"atoms": ["O", "C", "C", "C", "C", "C", "O", "O", "C", "C", "C", "C", "O", "H", "H", "H", "H", "H", "H", "H", "H"],
 "positions": [[229.7, -4.8, -249.3], [141.4, -68.7, -198.1], [40.2, -11.5, -100.5], [72.9, 130.6, -64.4], [-14.9, 226.0, -31.6], [-160.9, 206.5, -27.7], [-221.1, 103.9, -49.5], [-224.0, 321.2, 4.3], [32.1, -99.0, 20.0], [-70.1, -162.3, 82.7], [-12.3, -229.4, 195.3], [120.2, -201.5, 191.9], [149.7, -122.0, 85.4], [127.9, -176.0, -220.2], [-57.8, -17.1, -148.3], [178.2, 155.7, -64.9], [19.9, 325.0, -6.0], [-318.3, 300.7, 5.2], [-173.4, -158.8, 53.0], [-62.7, -289.8, 268.6], [203.1, -229.1, 254.2]]}

## CC(=O)/C=C\C=N\c1ccccc1

Relaxed:
{"atoms": ["C", "C", "O", "C", "C", "C", "N", "C", "C", "C", "C", "C", "C", "H", "H", "H", "H", "H", "H", "H", "H", "H", "H", "H"],
 "positions": [[-401.9, 272.7, 5.6], [-279.8, 185.1, -6.2], [-277.4, 72.8, 40.1], [-164.9, 246.3, -77.9], [-41.5, 193.8, -90.8], [5.9, 67.6, -36.3], [126.1, 31.8, -63.9], [171.0, -92.4, -14.3], [305.4, -101.9, 22.1], [355.8, -221.0, 72.4], [273.5, -332.7, 83.5], [140.4, -324.5, 43.7], [88.9, -205.0, -4.9], [-480.4, 219.4, 58.3], [-436.6, 301.6, -93.6], [-376.7, 364.4, 58.9], [-183.8, 342.9, -123.1], [33.3, 248.9, -146.5], [-60.8, 9.0, 26.4], [368.1, -14.6, 11.2], [459.6, -227.1, 101.9], [313.0, -425.9, 121.4], [76.5, -411.5, 50.0], [-14.0, -199.6, -37.9]]}

286 zJ higher:
{"atoms": ["C", "C", "O", "C", "C", "C", "N", "C", "C", "C", "C", "C", "C", "H", "H", "H", "H", "H", "H", "H", "H", "H", "H", "H"],
 "positions": [[-403.6, 266.5, 2.3], [-275.5, 191.8, -1.9], [-277.0, 78.8, 35.4], [-162.5, 243.8, -77.8], [-45.5, 200.6, -94.4], [3.5, 75.8, -35.6], [124.2, 32.0, -64.8], [170.1, -94.4, -16.8], [304.6, -100.9, 25.9], [357.1, -225.0, 80.6], [266.3, -331.0, 78.7], [141.7, -327.9, 44.6], [90.9, -207.9, -7.9], [-481.0, 227.3, 54.1], [-442.7, 306.2, -88.9], [-376.6, 366.4, 59.9], [-185.4, 342.5, -125.7], [31.8, 247.9, -150.2], [-60.8, 6.9, 26.7], [372.9, -16.7, 8.8], [460.9, -232.0, 103.2], [312.0, -430.8, 118.5], [79.4, -406.2, 54.2], [-13.9, -193.3, -37.2]]}

## OCc1cc(-c2cccs2)on1

38 zJ higher:
{"atoms": ["O", "C", "C", "C", "C", "C", "C", "C", "C", "S", "O", "N", "H", "H", "H", "H", "H", "H", "H"],
 "positions": [[-23.6, 233.0, -342.1], [-100.5, 116.9, -321.2], [-89.4, 66.1, -185.3], [28.6, 26.1, -113.5], [-15.0, -12.4, 9.0], [43.6, -65.6, 130.3], [-14.8, -97.6, 246.5], [76.3, -145.2, 342.5], [201.6, -145.6, 295.5], [213.6, -89.7, 134.5], [-149.9, 1.7, 16.0], [-195.8, 54.8, -112.1], [-57.5, 302.8, -284.2], [-54.4, 44.1, -390.0], [-207.6, 135.4, -341.8], [128.8, 25.1, -149.4], [-125.3, -89.3, 261.4], [48.0, -176.8, 441.5], [291.1, -177.9, 346.1]]}

Relaxed:
{"atoms": ["O", "C", "C", "C", "C", "C", "C", "C", "C", "S", "O", "N", "H", "H", "H", "H", "H", "H", "H"],
 "positions": [[-22.0, 234.2, -340.5], [-99.1, 116.7, -322.1], [-88.2, 64.0, -182.7], [28.4, 24.7, -112.0], [-18.9, -12.9, 9.7], [43.8, -63.9, 129.5], [-16.8, -97.9, 247.8], [75.9, -145.1, 344.3], [204.3, -146.0, 297.4], [213.6, -89.8, 136.1], [-152.8, 2.2, 13.5], [-196.0, 51.7, -109.4], [-58.0, 302.4, -283.2], [-59.0, 43.9, -392.3], [-204.4, 132.7, -345.4], [130.3, 25.4, -146.6], [-123.1, -88.9, 263.6], [48.6, -177.0, 443.6], [293.6, -176.7, 348.8]]}